Conformers (calculated, isolated molecules, atoms numbered as in the SMILES, hydrogens last, ±0.004 eV):

**C[C@]1(C(=O)O)C[C@@H](Br)S[C@H]1NO**

conformer,shape,energy above the lowest (eV)
1,C1-C2-C3-O4 81°; C2-C3-O5-H16 178°; S9-C10-N11-O12 77°; C10-N11-O12-H22 -109°; hydrogen bond N11-H···O4 2.24 Å,0.000
2,C1-C2-C3-O4 -143°; C2-C3-O5-H16 177°; S9-C10-N11-O12 -161°; C10-N11-O12-H22 -122°,0.006
3,C1-C2-C3-O4 95°; C2-C3-O5-H16 177°; S9-C10-N11-O12 -63°; C10-N11-O12-H22 106°; hydrogen bond N11-H···O4 2.17 Å,0.028
4,C1-C2-C3-O4 -125°; C2-C3-O5-H16 178°; S9-C10-N11-O12 -63°; C10-N11-O12-H22 -125°,0.038
5,C1-C2-C3-O4 -100°; C2-C3-O5-H16 -176°; S9-C10-N11-O12 -63°; C10-N11-O12-H22 105°,0.060

**CC(=O)C[C@H](c1ccccc1)S(C)(=O)=O**

conformer,shape,energy above the lowest (eV)
1,C1-C2-C4-C5 163°; C2-C4-C5-C6 -71°; C4-C5-C6-C7 120°; C4-C5-S12-C13 178°,0.000
2,C1-C2-C4-C5 -140°; C2-C4-C5-C6 -152°; C4-C5-C6-C7 -52°; C4-C5-S12-C13 -171°,0.038
3,C1-C2-C4-C5 -143°; C2-C4-C5-C6 -157°; C4-C5-C6-C7 160°; C4-C5-S12-C13 83°,0.098
4,C1-C2-C4-C5 -48°; C2-C4-C5-C6 -58°; C4-C5-C6-C7 160°; C4-C5-S12-C13 75°,0.108
5,C1-C2-C4-C5 166°; C2-C4-C5-C6 -68°; C4-C5-C6-C7 157°; C4-C5-S12-C13 76°,0.111

**C=C[C@]12CC[C@H]1OC[C@@](CO)(C(F)(F)F)C2**

conformer,shape,energy above the lowest (eV)
1,C1-C2-C3-C4 115°; C8-C9-C10-O11 -164°; C9-C10-O11-H29 89°; C8-C9-C12-F13 180°; C2 on C3 axial; C4 on C3 axial; C5 on C6 axial; C10 on C9 axial; C12 on C9 equatorial,0.000
2,C1-C2-C3-C4 -9°; C8-C9-C10-O11 -165°; C9-C10-O11-H29 -66°; C8-C9-C12-F13 -177°; C2 on C3 axial; C4 on C3 axial; C5 on C6 axial; C10 on C9 axial; C12 on C9 equatorial,0.028
3,C1-C2-C3-C4 48°; C8-C9-C10-O11 -170°; C9-C10-O11-H29 -67°; C8-C9-C12-F13 -59°; C2 on C3 axial; C4 on C3 axial; C5 on C6 axial; C10 on C9 axial; C12 on C9 equatorial,0.039
4,C1-C2-C3-C4 107°; C8-C9-C10-O11 31°; C9-C10-O11-H29 -74°; C8-C9-C12-F13 -65°; C2 on C3 axial; C4 on C3 axial; C5 on C6 axial; C10 on C9 axial; C12 on C9 equatorial,0.072
5,C1-C2-C3-C4 -122°; C8-C9-C10-O11 41°; C9-C10-O11-H29 -80°; C8-C9-C12-F13 57°; C2 on C3 axial; C4 on C3 axial; C5 on C6 axial; C10 on C9 axial; C12 on C9 equatorial,0.088

**C=C[C@]12CC[C@@H]1OC[C@](CO)(C(F)(F)F)C2**

conformer,shape,energy above the lowest (eV)
1,C1-C2-C3-C4 94°; C8-C9-C10-O11 168°; C9-C10-O11-H29 66°; C8-C9-C12-F13 53°,0.000
2,C1-C2-C3-C4 -109°; C8-C9-C10-O11 -47°; C9-C10-O11-H29 -67°; C8-C9-C12-F13 -62°,0.023
3,C1-C2-C3-C4 93°; C8-C9-C10-O11 61°; C9-C10-O11-H29 -60°; C8-C9-C12-F13 -67°,0.029
4,C1-C2-C3-C4 -72°; C8-C9-C10-O11 70°; C9-C10-O11-H29 -171°; C8-C9-C12-F13 -174°,0.056

**C=C[C@]12CC[C@@H]1OC[C@@](CO)(C(F)(F)F)C2**

conformer,shape,energy above the lowest (eV)
1,C1-C2-C3-C4 -78°; C8-C9-C10-O11 -167°; C9-C10-O11-H29 83°; C8-C9-C12-F13 -176°; C2 on C3 axial; C4 on C3 equatorial; C5 on C6 equatorial; C10 on C9 axial; C12 on C9 equatorial,0.000
2,C1-C2-C3-C4 94°; C8-C9-C10-O11 -167°; C9-C10-O11-H29 -68°; C8-C9-C12-F13 67°; C2 on C3 axial; C4 on C3 equatorial; C5 on C6 equatorial; C10 on C9 axial; C12 on C9 equatorial,0.029
3,C1-C2-C3-C4 -69°; C8-C9-C10-O11 48°; C9-C10-O11-H29 68°; C8-C9-C12-F13 -176°; C2 on C3 axial; C4 on C3 equatorial; C5 on C6 equatorial; C10 on C9 axial; C12 on C9 equatorial,0.070
4,C1-C2-C3-C4 93°; C8-C9-C10-O11 -8°; C9-C10-O11-H29 -68°; C8-C9-C12-F13 64°; C2 on C3 axial; C4 on C3 equatorial; C5 on C6 equatorial; C10 on C9 axial; C12 on C9 equatorial,0.082
5,C1-C2-C3-C4 -77°; C8-C9-C10-O11 58°; C9-C10-O11-H29 -172°; C8-C9-C12-F13 71°; C2 on C3 axial; C4 on C3 equatorial; C5 on C6 equatorial; C10 on C9 axial; C12 on C9 equatorial,0.140

**CS[C@H](CO)C[C@](N)(c1cccc(CO)c1)c1cnnn1C(C)=O**

conformer,shape,energy above the lowest (eV)
1,C1-S2-C3-C4 69°; S2-C3-C4-O5 67°; C3-C4-O5-H31 -52°; S2-C3-C6-C7 -136°; C3-C6-C7-N8 61°; hydrogen bond N8-H···O24 2.09 Å; hydrogen bond O15-H···O5 2.05 Å,0.000
2,C1-S2-C3-C4 -67°; S2-C3-C4-O5 -58°; C3-C4-O5-H31 49°; S2-C3-C6-C7 -135°; C3-C6-C7-N8 61°; hydrogen bond N8-H···O24 2.10 Å,0.117
3,C1-S2-C3-C4 -79°; S2-C3-C4-O5 178°; C3-C4-O5-H31 -33°; S2-C3-C6-C7 -132°; C3-C6-C7-N8 -55°; hydrogen bond O5-H···N8 2.18 Å; hydrogen bond N8-H···O24 2.02 Å,0.181
4,C1-S2-C3-C4 -88°; S2-C3-C4-O5 172°; C3-C4-O5-H31 -180°; S2-C3-C6-C7 -71°; C3-C6-C7-N8 81°; hydrogen bond N8-H···O24 2.10 Å,0.203
5,C1-S2-C3-C4 63°; S2-C3-C4-O5 52°; C3-C4-O5-H31 -42°; S2-C3-C6-C7 -90°; C3-C6-C7-N8 -72°,0.240